Bond lengths and angles (computed, isolated molecules, atoms numbered as in the SMILES, hydrogens last)

O=C1OC[C@H]([C@@H]2CO2)[C@@H]1c1ccncc1

bond,length (Å)
O1=C2,1.195
C2-O3,1.354
O3-C4,1.438
C4-C5,1.526
C5-C6,1.503
C6-C7,1.457
C7-O8,1.434
C5-C9,1.537
C9-C10,1.502
C10:C11,1.390
C11:C12,1.391
C12:N13,1.334
N13:C14,1.335
C14:C15,1.388
C9-C2,1.524
C15:C10,1.393
O8-C6,1.428
C4-H16,1.086
C4-H17,1.090
C5-H18,1.089
C6-H19,1.087
C7-H20,1.083
C7-H21,1.082
C9-H22,1.095
C11-H23,1.080
C12-H24,1.082
C14-H25,1.082
C15-H26,1.082

angle,value (degrees)
O1-C2-O3,122.5
O1-C2-C9,128.4
O3-C2-C9,109.0
C2-O3-C4,110.5
O3-C4-C5,105.3
C4-C5-C6,110.7
C4-C5-C9,100.6
C6-C5-C9,112.4
C5-C6-C7,121.4
C5-C6-O8,114.7
C7-C6-O8,59.6
C6-C7-O8,59.2
C7-O8-C6,61.2
C5-C9-C10,115.2

COc1ccc(-c2ccncc2)o1

bond,length (Å)
C1-O2,1.422
O2-C3,1.329
C3:C4,1.361
C4:C5,1.432
C5:C6,1.359
C6-C7,1.448
C7:C8,1.395
C8:C9,1.389
C9:N10,1.335
N10:C11,1.338
C11:C12,1.385
C6:O13,1.378
O13:C3,1.342
C12:C7,1.397
C1-H14,1.090
C1-H15,1.090
C1-H16,1.083
C4-H17,1.074
C5-H18,1.076
C8-H19,1.080
C9-H20,1.082
C11-H21,1.082
C12-H22,1.081

angle,value (degrees)
C1-O2-C3,113.3
O2-C3-C4,134.6
O2-C3-O13,113.4
C4-C3-O13,112.0
C3-C4-C5,104.8
C4-C5-C6,107.2
C5-C6-C7,133.9
C5-C6-O13,109.4
C7-C6-O13,116.8
C6-C7-C8,121.6
C6-C7-C12,121.1
C8-C7-C12,117.3
C7-C8-C9,118.9
C8-C9-N10,124.3

O=C(N[C@H](Br)C(=O)O)c1ccccc1

bond,length (Å)
O1=C2,1.215
C2-N3,1.373
N3-C4,1.399
C4-Br5,1.991
C4-C6,1.509
C6=O7,1.202
C6-O8,1.334
C2-C9,1.491
C9:C10,1.395
C10:C11,1.390
C11:C12,1.390
C12:C13,1.392
C13:C14,1.387
C14:C9,1.394
N3-H15,1.006
C4-H16,1.083
O8-H17,0.966
C10-H18,1.082
C11-H19,1.080
C12-H20,1.081
C13-H21,1.081
C14-H22,1.080

angle,value (degrees)
O1-C2-N3,121.2
O1-C2-C9,122.8
N3-C2-C9,115.9
C2-N3-C4,120.9
N3-C4-Br5,112.8
N3-C4-C6,109.9
Br5-C4-C6,104.9
C4-C6-O7,123.4
C4-C6-O8,112.0
O7-C6-O8,124.7
C2-C9-C10,123.0
C2-C9-C14,117.2
C10-C9-C14,119.7
C9-C10-C11,120.0

C[Si](C)(C)[C@H]1[C@@H](CN)Oc2nc(F)ccc2CC[C@]1(Br)S(N)(=O)=O

bond,length (Å)
C1-Si2,1.871
Si2-C3,1.875
Si2-C4,1.868
Si2-C5,1.942
C5-C6,1.533
C6-C7,1.518
C7-N8,1.456
C6-O9,1.441
O9-C10,1.354
C10:N11,1.331
N11:C12,1.307
C12-F13,1.334
C12:C14,1.383
C14:C15,1.385
C15:C16,1.395
C16-C17,1.511
C17-C18,1.547
C18-C19,1.542
C19-Br20,1.978
C19-S21,1.831
S21-N22,1.637
S21=O23,1.427
S21=O24,1.433
C19-C5,1.532
C16:C10,1.401
C1-H25,1.093
C1-H26,1.091
C1-H27,1.088
C3-H28,1.087
C3-H29,1.092
C3-H30,1.092
C4-H31,1.089
C4-H32,1.093
C4-H33,1.090
C5-H34,1.096
C6-H35,1.084
C7-H36,1.092
C7-H37,1.091
N8-H38,1.013
N8-H39,1.010
C14-H40,1.078
C15-H41,1.082
C17-H42,1.090
C17-H43,1.090
C18-H44,1.087
C18-H45,1.090
N22-H46,1.009
N22-H47,1.010

angle,value (degrees)
C1-Si2-C3,104.9
C1-Si2-C4,107.2
C1-Si2-C5,111.2
C3-Si2-C4,110.8
C3-Si2-C5,109.2
C4-Si2-C5,113.3
Si2-C5-C6,111.8
Si2-C5-C19,116.4
C6-C5-C19,108.7
C5-C6-C7,114.0
C5-C6-O9,107.6
C7-C6-O9,109.0
C6-C7-N8,108.3
C6-O9-C10,118.1

C[Si](C)(C)[C@H]1[C@@H](CN)Oc2nc(F)ccc2CC[C@@]1(Br)S(N)(=O)=O

bond,length (Å)
C1-Si2,1.868
Si2-C3,1.866
Si2-C4,1.871
Si2-C5,1.958
C5-C6,1.535
C6-C7,1.526
C7-N8,1.451
C6-O9,1.437
O9-C10,1.350
C10:N11,1.333
N11:C12,1.306
C12-F13,1.333
C12:C14,1.383
C14:C15,1.384
C15:C16,1.397
C16-C17,1.513
C17-C18,1.541
C18-C19,1.535
C19-Br20,1.993
C19-S21,1.816
S21-N22,1.636
S21=O23,1.431
S21=O24,1.425
C19-C5,1.532
C16:C10,1.404
C1-H25,1.093
C1-H26,1.086
C1-H27,1.091
C3-H28,1.093
C3-H29,1.088
C3-H30,1.090
C4-H31,1.088
C4-H32,1.091
C4-H33,1.093
C5-H34,1.095
C6-H35,1.089
C7-H36,1.087
C7-H37,1.092
N8-H38,1.013
N8-H39,1.012
C14-H40,1.078
C15-H41,1.082
C17-H42,1.090
C17-H43,1.090
C18-H44,1.090
C18-H45,1.089
N22-H46,1.010
N22-H47,1.009

angle,value (degrees)
C1-Si2-C3,110.7
C1-Si2-C4,104.5
C1-Si2-C5,109.9
C3-Si2-C4,108.1
C3-Si2-C5,114.2
C4-Si2-C5,108.9
Si2-C5-C6,110.9
Si2-C5-C19,119.4
C6-C5-C19,107.8
C5-C6-C7,114.0
C5-C6-O9,109.0
C7-C6-O9,108.2
C6-C7-N8,114.4
C6-O9-C10,120.6

CP(C)/N=C/C=C/C(=O)O

bond,length (Å)
C1-P2,1.829
P2-C3,1.829
P2-N4,1.751
N4=C5,1.277
C5-C6,1.459
C6=C7,1.339
C7-C8,1.477
C8=O9,1.204
C8-O10,1.349
C1-H11,1.090
C1-H12,1.088
C1-H13,1.090
C3-H14,1.090
C3-H15,1.088
C3-H16,1.090
C5-H17,1.096
C6-H18,1.082
C7-H19,1.081
O10-H20,0.965

angle,value (degrees)
C1-P2-C3,98.5
C1-P2-N4,97.1
C3-P2-N4,97.1
P2-N4-C5,116.0
N4-C5-C6,121.0
C5-C6-C7,121.5
C6-C7-C8,120.6
C7-C8-O9,125.8
C7-C8-O10,111.3
O9-C8-O10,123.0